Enthalpies of homolysis (calculated, gas phase, 298.15 K, ±1.9 kJ/mol)

**CC(CCF)=NO**

bond	radicals formed	enthalpy of homolysis (kJ/mol)
N-O	CC(=[N])CCF + [OH] (hydroxyl radical)	263
C-C	[CH2]C(C)=NO + [CH2]F	329
O-H	CC(CCF)=N[O] + [H] (hydrogen atom)	357
C-H	CC([CH]CF)=NO + [H] (hydrogen atom)	367
C-H	[CH2]C(CCF)=NO + [H] (hydrogen atom)	375
C-C	C[C]=NO + [CH2]CF	406
C-C	[CH3] (methyl radical) + ON=[C]CCF	409
C-H	CC(C[CH]F)=NO + [H] (hydrogen atom)	418
C-F	[CH2]CC(C)=NO + [F] (fluorine atom)	475

**NCC1(N)CCOC1**

bond	radicals formed	enthalpy of homolysis (kJ/mol)
C-C	[CH2]N + N[C]1CCOC1	324
C-N	NC[C]1CCOC1 + [NH2] (amino radical)	363
C-N	[NH2] (amino radical) + [CH2]C1(N)CCOC1	363
C-H	N[CH]C1(N)CCOC1 + [H] (hydrogen atom)	386
C-H	NCC1(N)C[CH]OC1 + [H] (hydrogen atom)	391
C-H	NCC1(N)[CH]OCC1 + [H] (hydrogen atom)	395
C-H	NCC1(N)[CH]COC1 + [H] (hydrogen atom)	410
N-H	[NH]C1(CN)CCOC1 + [H] (hydrogen atom)	416
N-H	[NH]CC1(N)CCOC1 + [H] (hydrogen atom)	416

**CC(C)C1CCC(S)C1**

bond	radicals formed	enthalpy of homolysis (kJ/mol)
C-S	CC(C)C1C[CH]CC1 + [SH] (sulfanyl radical)	300
C-C	C[CH]C (isopropyl radical) + SC1C[CH]CC1	353
S-H	CC(C)C1CCC([S])C1 + [H] (hydrogen atom)	364
C-C	[CH3] (methyl radical) + C[CH]C1CCC(S)C1	370
C-H	CC(C)C1CC[C](S)C1 + [H] (hydrogen atom)	379
C-H	CC(C)C1C[CH]C(S)C1 + [H] (hydrogen atom)	399
C-H	CC(C)[C]1CCC(S)C1 + [H] (hydrogen atom)	399
C-H	CC(C)C1[CH]C(S)CC1 + [H] (hydrogen atom)	402
C-H	CC(C)C1[CH]CC(S)C1 + [H] (hydrogen atom)	405
C-H	C[C](C)C1CCC(S)C1 + [H] (hydrogen atom)	408
C-H	[CH2]C(C)C1CCC(S)C1 + [H] (hydrogen atom)	426

**C=CC1OCCCO1**

bond	radicals formed	enthalpy of homolysis (kJ/mol)
C-H	C=C[C]1OCCCO1 + [H] (hydrogen atom)	351
C-H	C=CC1O[CH]CCO1 + [H] (hydrogen atom)	403
C-C	[CH]=C (vinyl radical) + [CH]1OCCCO1	411
C-H	C=CC1OC[CH]CO1 + [H] (hydrogen atom)	426
C-H	C=[C]C1OCCCO1 + [H] (hydrogen atom)	466
C-H	[CH]=CC1OCCCO1 + [H] (hydrogen atom)	467

**CC#CC(=O)O**

bond	radicals formed	enthalpy of homolysis (kJ/mol)
C-H	[CH2]C#CC(=O)O + [H] (hydrogen atom)	381
C-O	CC#C[C]=O + [OH] (hydroxyl radical)	441
O-H	CC#CC([O])=O + [H] (hydrogen atom)	454
C-C	[C]#CC + O=[C]O	510
C-C	[CH3] (methyl radical) + [C]#CC(=O)O	537

**CC(=O)C=C(C)CCl**

bond	radicals formed	enthalpy of homolysis (kJ/mol)
C-Cl	[CH2]C(C)=CC(C)=O + [Cl] (chlorine atom)	280
C-H	CC(=O)C=C(C)[CH]Cl + [H] (hydrogen atom)	343
C-C	[CH3] (methyl radical) + CC(=C[C]=O)CCl	346
C-H	[CH2]C(=CC(C)=O)CCl + [H] (hydrogen atom)	362
C-C	C[C]=CC(C)=O + [CH2]Cl	395
C-C	C[C]=O (acetyl radical) + [CH]=C(C)CCl	399
C-H	[CH2]C(=O)C=C(C)CCl + [H] (hydrogen atom)	402
C-C	CC(=O)C=[C]CCl + [CH3] (methyl radical)	411
C-H	CC(=O)[C]=C(C)CCl + [H] (hydrogen atom)	454

**SCN=CCC1CC1**

bond	radicals formed	enthalpy of homolysis (kJ/mol)
C-S	[SH] (sulfanyl radical) + [CH2]N=CCC1CC1	263
C-N	[CH2]S + [N]=CCC1CC1	285
C-H	S[CH]N=CCC1CC1 + [H] (hydrogen atom)	345
C-H	SCN=C[CH]C1CC1 + [H] (hydrogen atom)	353
C-C	[CH2]C=NCS + [CH]1CC1	364
S-H	[S]CN=CCC1CC1 + [H] (hydrogen atom)	366
C-C	[CH]=NCS + [CH2]C1CC1	369
C-H	SCN=[C]CC1CC1 + [H] (hydrogen atom)	410
C-H	SCN=CC[C]1CC1 + [H] (hydrogen atom)	446
C-H	SCN=CCC1[CH]C1 + [H] (hydrogen atom)	456

**N#CCOC(=O)NCO**

bond	radicals formed	enthalpy of homolysis (kJ/mol)
C-O	[CH2]C#N + [O]C(=O)NCO	325
C-H	N#C[CH]OC(=O)NCO + [H] (hydrogen atom)	378
C-O	[CH2]NC(=O)OCC#N + [OH] (hydroxyl radical)	391
C-H	N#CCOC(=O)N[CH]O + [H] (hydrogen atom)	398
C-N	N#CCOC([NH])=O + [CH2]O	416
C-O	N#CC[O] + O=[C]NCO	423
C-N	N#CCO[C]=O + [NH]CO	439
O-H	N#CCOC(=O)NC[O] + [H] (hydrogen atom)	450
N-H	N#CCOC(=O)[N]CO + [H] (hydrogen atom)	462
C-C	[C]#N + [CH2]OC(=O)NCO	478